Proton affinities, computed (isolated molecules, 298.15 K, machine-learned potential, ±0.02 eV)

CCCN(C)C(=O)CS

ion formed: atom, proton affinity (eV)
CCCN(C)C(=[OH+])CS: O, 9.630

CCCN(C)C(=O)Cc1ccccc1

CCCN(C)C(=[OH+])Cc1ccccc1: O, 9.789

CCN(C)C(=O)CBr

CCN(C)C(=[OH+])CBr: O, 9.380

CCN(C)C(=O)CC#N

CCN(C)C(=[OH+])CC#N: O, 9.076
CCN(C)C(=O)CC#[NH+]: N, 8.397

CCN(C)C(=O)CC(=O)OC

CCN(C)C(=[OH+])CC(=O)OC: O, 9.862

CCN(C)C(=O)CC(C)C

CCN(C)C(=[OH+])CC(C)C: O, 9.673

CCN(C)C(=O)CC(F)(F)F

CCN(C)C(=[OH+])CC(F)(F)F: O, 9.245

CCN(C)C(=O)CC(N)=O

CCN(C)C(=[OH+])CC(N)=O: O, 9.848